Computed geometry and vibrations (gas phase, Å, at the energy minimum)

**C[C@@]12C[C@@H](CN)C[C@@H]1C[C@H](OC(=O)c1ncns1)O2, C12H17N3O3S**

36
C[C@@]12C[C@@H](CN)C[C@@H]1C[C@H](OC(=O)c1ncns1)O2 C12H17N3O3S
S 1.336 -2.899 3.955
O 0.025 -0.172 3.723
H -1.794 3.299 -1.931
C -1.157 0.583 -1.832
H -1.743 0.996 2.437
H -0.460 2.895 1.654
H -0.944 1.130 -2.756
H 1.559 -2.409 -1.306
O -0.557 -0.443 1.557
H 1.658 0.409 -0.043
H -2.270 3.479 -0.235
H -3.218 2.450 -1.311
H -0.241 -0.935 -0.638
C -1.348 1.590 -0.707
C 0.006 -0.806 2.694
N 1.832 -1.869 -2.120
H -0.047 -1.686 -2.986
C 0.063 -0.233 -1.414
C -2.209 2.780 -1.068
O -1.987 0.929 0.427
H 0.829 1.707 1.854
C 0.989 0.827 -0.795
C -1.163 0.893 1.525
C 0.075 1.929 -0.212
C 1.492 -3.979 1.823
H 1.614 1.257 -1.583
H 2.599 -1.282 -1.818
H 1.733 -4.708 1.065
H -2.055 -0.015 -1.990
N 0.826 -2.839 1.489
C 0.664 -2.137 2.585
C -0.083 1.932 1.307
N 1.842 -4.187 3.075
C 0.704 -1.035 -2.534
H 1.051 -0.362 -3.323
H 0.381 2.912 -0.566

Harmonic vibrations (cm^-1): 28, 34, 41, 66, 74, 105, 127, 135, 192, 207, 216, 240, 247, 259, 270, 309, 339, 379, 416, 421, 445, 453, 505, 524, 586, 595, 635, 660, 700, 770, 779, 790, 795, 807, 820, 851, 874, 892, 901, 914, 917, 929, 930, 954, 990, 1007, 1037, 1053, 1089, 1092, 1113, 1119, 1141, 1162, 1167, 1185, 1203, 1207, 1233, 1244, 1268, 1296, 1298, 1310, 1315, 1324, 1342, 1353, 1366, 1377, 1386, 1388, 1400, 1413, 1417, 1429, 1478, 1487, 1493, 1496, 1502, 1505, 1527, 1669, 1763, 3020, 3024, 3025, 3039, 3067, 3067, 3083, 3089, 3096, 3107, 3118, 3126, 3130, 3133, 3232, 3483, 3567
Zero-point energy: 184.7 kcal/mol
Entropy at 298.15 K (vibrations below 60 cm^-1 counted as 60): 563.9 J/(mol K)
Rotational constants (GHz): 0.582, 0.240, 0.186

**C[C@@]12C[C@H](CN)C[C@@H]1C[C@@H](OC(=O)c1ncns1)O2, C12H17N3O3S**

36
C[C@@]12C[C@H](CN)C[C@@H]1C[C@@H](OC(=O)c1ncns1)O2 C12H17N3O3S
H -0.852 -2.430 -1.473
C 1.297 1.206 -0.782
C -0.954 3.400 2.710
N 0.456 -3.559 -3.517
H 0.759 -4.328 -1.533
H -0.048 -0.740 -3.027
H 1.578 -0.862 -2.384
N -2.620 4.687 3.892
C -1.217 -0.659 0.947
H 0.312 -2.790 0.677
H 1.768 -2.023 0.030
C 0.914 -3.424 -2.135
H -1.607 0.351 1.061
H 2.269 0.846 -1.120
H -0.742 0.633 -1.201
C 0.282 2.655 2.351
C 0.519 -0.895 -2.113
O 1.179 2.509 3.142
C 0.163 -0.633 0.317
C 0.230 -2.252 -1.460
H -0.523 -3.818 -3.531
S -1.109 4.148 4.236
C -2.922 4.281 2.677
C 0.676 -2.032 -0.016
O 0.250 2.209 1.099
N -2.021 3.552 1.964
H -3.882 4.525 2.248
H 0.956 -4.303 -3.984
H 1.990 -3.233 -2.156
O 1.079 0.041 1.213
H 2.249 1.677 1.173
H 1.095 2.165 -1.254
C 0.217 0.147 -1.025
C 1.333 1.307 0.726
H -1.168 -1.135 1.926
H -1.905 -1.227 0.320

Harmonic vibrations (cm^-1): 22, 26, 28, 58, 69, 87, 109, 145, 187, 190, 222, 231, 244, 255, 274, 324, 348, 378, 417, 440, 449, 477, 513, 547, 571, 585, 630, 638, 697, 748, 772, 788, 799, 819, 834, 866, 881, 890, 894, 902, 928, 941, 957, 983, 989, 1015, 1034, 1048, 1080, 1090, 1102, 1116, 1134, 1144, 1161, 1190, 1202, 1204, 1240, 1266, 1271, 1294, 1298, 1302, 1313, 1316, 1331, 1348, 1354, 1368, 1369, 1390, 1394, 1411, 1422, 1435, 1486, 1488, 1496, 1503, 1509, 1519, 1530, 1659, 1777, 2979, 2998, 3031, 3036, 3039, 3056, 3066, 3075, 3099, 3114, 3122, 3128, 3136, 3148, 3235, 3500, 3586
Zero-point energy: 184.6 kcal/mol
Entropy at 298.15 K (vibrations below 60 cm^-1 counted as 60): 568.4 J/(mol K)
Rotational constants (GHz): 1.058, 0.142, 0.137